# Conformers (calculated, isolated molecules, atoms numbered as in the SMILES, hydrogens last, ±0.4 kJ/mol)

## C=CCC1=NCCO1

conformer: shape | energy above the lowest (kJ/mol)
1: C1-C2-C3-C4 119°; C2-C3-C4-N5 -119° | 0.00
2: C1-C2-C3-C4 9°; C2-C3-C4-N5 -104° | 3.03

## C=C/C=C(\C(=O)[SiH3])C(F)F

1: C1-C2-C3-C4 -179°; C3-C4-C5-O6 16°; C3-C4-C8-F9 -131° | 0.00
2: C1-C2-C3-C4 -177°; C3-C4-C5-O6 -152°; C3-C4-C8-F9 6° | 0.29
3: C1-C2-C3-C4 43°; C3-C4-C5-O6 -144°; C3-C4-C8-F9 3° | 4.01